Distorted molecules: calculated positions (Å) and forces (eV/Å, ±0.009); atoms in the order of the SMILES, hydrogens last

CC#C/C=C\N(C)Cc1ccc(C)cc1

Energy above the relaxed shape: 0.531 eV

| atom | x (Å) | y (Å) | z (Å) | Fx (eV/Å) | Fy (eV/Å) | Fz (eV/Å) |
| --- | --- | --- | --- | --- | --- | --- |
| C1 | -0.988 | 3.894 | 0.107 | 1.499 | 1.505 | 0.066 |
| C2 | -0.624 | 3.006 | 1.164 | 1.610 | -3.558 | 3.536 |
| C3 | -0.256 | 2.156 | 2.020 | -1.484 | 3.346 | -3.325 |
| C4 | 0.182 | 1.269 | 3.010 | -0.486 | -0.113 | -0.434 |
| C5 | 0.022 | -0.058 | 3.073 | -0.444 | -1.669 | -1.491 |
| N6 | -0.601 | -0.958 | 2.204 | 0.468 | 1.904 | 1.042 |
| C7 | -0.261 | -2.340 | 2.262 | 0.588 | 0.252 | -1.471 |
| C8 | -1.293 | -0.513 | 1.039 | -1.400 | -0.642 | -1.019 |
| C9 | -0.527 | -0.607 | -0.279 | -0.153 | -0.240 | 1.395 |
| C10 | 0.761 | -0.115 | -0.335 | 0.388 | 0.992 | 0.578 |
| C11 | 1.493 | -0.163 | -1.484 | 0.286 | -0.480 | -1.365 |
| C12 | 0.982 | -0.795 | -2.632 | -0.089 | -0.406 | 0.010 |
| C13 | 1.800 | -0.919 | -3.899 | -1.089 | -1.491 | 0.856 |
| C14 | -0.270 | -1.406 | -2.542 | -0.307 | 0.855 | 0.465 |
| C15 | -1.036 | -1.273 | -1.362 | -0.509 | -0.795 | -0.828 |
| H16 | -0.669 | 3.537 | -0.846 | 0.209 | -0.436 | -0.734 |
| H17 | -2.016 | 4.068 | 0.076 | -1.757 | 0.237 | -0.081 |
| H18 | -0.499 | 4.885 | 0.237 | -0.278 | -0.575 | 0.010 |
| H19 | 0.707 | 1.675 | 3.817 | 0.667 | 0.657 | 1.086 |
| H20 | 0.495 | -0.574 | 3.870 | 0.304 | -0.294 | 0.758 |
| H21 | 0.536 | -2.602 | 1.541 | -0.203 | 0.034 | 0.223 |
| H22 | 0.055 | -2.600 | 3.226 | 0.462 | -0.354 | 1.391 |
| H23 | -1.126 | -2.908 | 2.011 | -0.710 | -0.619 | -0.187 |
| H24 | -1.711 | 0.481 | 1.173 | 0.358 | 0.110 | 0.198 |
| H25 | -2.192 | -1.162 | 0.941 | 0.398 | 0.188 | -0.062 |
| H26 | 1.177 | 0.414 | 0.511 | -0.043 | -0.097 | 0.181 |
| H27 | 2.481 | 0.261 | -1.545 | 0.155 | 0.149 | 0.148 |
| H28 | 2.516 | -1.727 | -3.781 | 0.140 | -0.166 | -0.046 |
| H29 | 1.158 | -1.170 | -4.738 | 0.000 | 0.072 | -0.127 |
| H30 | 2.338 | -0.054 | -4.098 | 0.882 | 1.632 | -0.427 |
| H31 | -0.696 | -1.860 | -3.422 | -0.048 | -0.262 | -0.033 |
| H32 | -2.035 | -1.732 | -1.262 | 0.587 | 0.263 | -0.313 |

CC#CC[C@H](F)N(C)C

Energy above the relaxed shape: 5.707 eV

| atom | x (Å) | y (Å) | z (Å) | Fx (eV/Å) | Fy (eV/Å) | Fz (eV/Å) |
| --- | --- | --- | --- | --- | --- | --- |
| C1 | 0.743 | 3.240 | 2.164 | 0.491 | -11.705 | 0.543 |
| C2 | 0.573 | 2.322 | 1.018 | 0.220 | -0.867 | -3.885 |
| C3 | 0.685 | 1.749 | -0.095 | -1.584 | 1.951 | 1.894 |
| C4 | 0.472 | 1.087 | -1.440 | -9.254 | -5.501 | 8.834 |
| C5 | 0.606 | -0.499 | -0.996 | -0.118 | -2.991 | -2.563 |
| F6 | 0.395 | -1.220 | -2.337 | 0.640 | 1.178 | 0.331 |
| N7 | -0.347 | -1.296 | -0.198 | 1.442 | 6.231 | -0.271 |
| C8 | -0.138 | -2.587 | 0.081 | 2.921 | -6.746 | -0.661 |
| C9 | -1.715 | -0.972 | -0.311 | -0.983 | 1.266 | -3.844 |
| H10 | 1.573 | 3.650 | 2.015 | 6.249 | 4.575 | -0.629 |
| H11 | 1.115 | 2.200 | 3.037 | -1.079 | 3.312 | -1.804 |
| H12 | -0.083 | 3.573 | 2.502 | -5.232 | 3.063 | 2.346 |
| H13 | -0.659 | 0.982 | -1.852 | 2.826 | 1.375 | 0.709 |
| H14 | 1.180 | 1.278 | -1.998 | 6.521 | 1.706 | -6.149 |
| H15 | 1.683 | -0.817 | -0.830 | -1.454 | 0.593 | 0.493 |
| H16 | 0.878 | -3.006 | 0.413 | -0.650 | 1.707 | -0.671 |
| H17 | -0.673 | -2.883 | 0.922 | -1.491 | -0.309 | 1.527 |
| H18 | -0.379 | -3.451 | -0.696 | -0.017 | 1.989 | 0.597 |
| H19 | -1.991 | 0.049 | -0.361 | 0.869 | 1.733 | 0.561 |
| H20 | -2.176 | -1.190 | -1.321 | 0.537 | -0.965 | 0.674 |
| H21 | -2.377 | -1.292 | 0.405 | -0.854 | -1.597 | 1.968 |